Conformers of C1CCC[C@H]2[C@@H](CC1)CN[C@H]1CSN[C@H]21, calculated (isolated molecules, atoms numbered as in the SMILES, hydrogens last, from a machine-learned potential, ±0.4 kJ/mol)

| conformer | shape | relative energy (kJ/mol) |
| --- | --- | --- |
| 1 | C4 on C5 equatorial; C7 on C6 axial; C12 on C11 equatorial; N14 on C15 equatorial | 0.0 |
| 2 | differs in other angles | 26.2 |
| 3 | differs in other angles | 34.2 |